## Calculated geometry (gas phase, Å, at the energy minimum)

37
C11H22N2Si2
H -1.1007 2.1863 -3.5513
H -3.1937 -0.7185 -1.1986
C 0.2114 -0.5169 -1.2268
H 2.1349 -1.4600 -1.5249
C 1.0231 -0.0705 1.3842
Si -1.7859 -0.1500 -3.1325
Si 1.5234 0.2742 3.1486
H -1.6325 -1.7724 -5.0055
C -0.2112 0.3107 0.8654
H -4.1576 -0.6367 -2.6794
H 2.8600 -1.0578 0.7959
H -0.3550 1.8101 3.6954
H -2.6529 -0.4035 -5.4302
C -3.2071 -0.9694 -2.2580
H -0.9024 -0.2258 -5.4535
H -2.8584 2.0403 -3.4824
H 3.1969 1.7786 4.1940
H 0.4012 -1.1746 -3.1206
H 2.5190 -1.1259 4.9355
C 1.8783 -0.7252 0.4779
H 1.4100 -2.0732 3.9390
H 3.7408 1.2425 2.6045
N -0.2450 -0.7058 -2.5078
H 0.3233 1.0791 5.1457
H -0.7600 0.1442 4.1160
C -1.9255 1.7013 -3.0276
H -1.9108 2.0270 -1.9887
C -1.7327 -0.6893 -4.9185
C 2.1789 -1.3002 3.9134
C 0.0427 0.8827 4.1096
H 2.5193 2.5052 2.7338
H -3.1566 -2.0544 -2.3555
C 2.8696 1.5708 3.1739
C 1.4858 -0.9552 -0.8218
N -0.6235 0.1068 -0.3925
H -0.9324 0.8178 1.4966
H 3.0253 -1.6922 3.3467
SMILES: C[Si](C)(C)Nc1ccc([Si](C)(C)C)cn1